**Geometry, calculated (isolated molecules, Å, at the energy minimum)**

18
C8H6ClFN2
C -0.3507 0.4137 0.4338
N -1.2647 2.1296 2.1416
C 0.5235 -1.4006 -1.4518
F 2.7193 -1.1011 -0.7059
C -0.8217 -1.0981 -1.3568
Cl -1.9426 -1.8561 -2.4311
C -1.3035 -0.1851 -0.4090
C 1.4172 -0.7854 -0.5902
N -2.6439 0.0701 -0.2708
H 1.7913 0.5099 2.3262
H -2.9000 0.9050 0.2281
C 1.9972 0.7908 1.2938
H 3.0149 0.5032 1.0513
C -0.8255 1.3617 1.3920
H 0.8791 -2.1060 -2.1871
C 1.0229 0.1294 0.3670
H -3.2245 -0.1554 -1.0591
H 1.9118 1.8746 1.2281

Structure: Cc1c(F)cc(Cl)c(N)c1C#N

36
C15H13F3N4O
C -1.0466 2.1244 0.4846
C -0.0624 -2.2861 1.7542
H 2.4654 -1.0953 -2.7528
H -0.2058 -2.9191 2.6238
C 1.0564 -0.4491 -0.3495
C -0.3769 2.0666 1.7955
H -2.7970 1.1462 -1.6059
C 0.6968 0.6831 -0.5716
F 0.9681 2.9814 -0.4381
C 2.6388 -2.1946 -0.9335
O -1.8271 -1.1489 2.4419
H 3.5660 -0.3881 -1.5858
C 3.2235 -1.3322 -2.0072
H 3.0037 -5.2220 0.5519
H -1.2302 4.2051 -0.1379
N 0.1303 2.0283 2.8334
N -2.0589 1.0851 0.3946
H -3.9732 3.4145 -0.1199
C -3.0550 3.0325 -0.5584
C 1.0565 -2.6185 0.8647
H -1.6313 0.1833 0.2054
H -2.2469 -0.3231 2.1584
F -0.5200 2.2054 -1.8197
C -1.8454 3.4273 0.3064
C 0.0535 1.9937 -0.6024
H -2.1607 3.7673 1.2893
H 4.0564 -1.8290 -2.4936
C 2.5918 -4.2422 0.3508
C -3.0563 1.4961 -0.6060
C 3.1242 -3.4608 -0.6593
N 1.5771 -3.8283 1.1012
H -2.9685 3.4425 -1.5610
N -0.8364 -1.3068 1.4926
H -4.0225 1.0748 -0.3369
F 4.1453 -3.9500 -1.3754
C 1.5673 -1.7634 -0.1339

Structure: Cc1c(F)cnc(/C=N/O)c1C#CC(F)(F)[C@@]1(C#N)CCCN1

19
C7H7FN2O2
C -0.8028 -0.1813 -0.0956
C -0.8267 -1.0176 -2.6091
H 2.1284 0.5672 0.0676
N -1.7790 -0.9789 -0.5264
C -0.9207 0.2110 1.3463
C 0.2555 0.2748 -0.9015
H -0.8832 1.2939 1.4768
H -0.8722 -1.3817 -3.6255
C 0.2022 -0.1847 -2.1940
F 1.1436 0.1658 -3.0750
H 0.9864 1.8836 0.3116
O -0.0274 -0.0577 3.5047
C 0.1570 -0.3891 2.2129
N -1.7937 -1.4014 -1.7882
H -1.8861 -0.1245 1.7201
H 0.6857 -0.4802 4.0001
O 1.0727 -1.0698 1.8353
H 1.8041 1.7064 -1.2440
C 1.3562 1.1641 -0.4161

Structure: Cc1c(F)cnnc1CC(=O)O

32
C10H8F3N5O3S3
N -0.1464 4.0882 -0.2631
S -2.7926 -2.9106 -1.3471
C -1.1575 0.2900 -3.1161
C 0.5998 -0.0431 1.5190
C -0.9636 -1.0952 -0.3396
N 0.2953 3.5102 0.7535
O 1.5540 1.2363 -0.5626
N -3.3495 -2.7478 -2.8843
H -0.3869 0.5785 -2.4041
H 2.2390 -2.3799 1.5689
S -0.2956 1.3469 2.3569
F -3.0869 -1.3637 -4.6568
C -2.7898 -1.7000 -3.4102
C -1.7698 -1.5294 -1.4127
C 1.0182 -1.0119 2.6624
H 3.1709 1.3656 2.3576
C -1.8695 -0.9341 -2.6487
C 1.4028 -2.4031 2.2581
H 2.2997 2.5778 1.5289
H -0.6937 0.1144 -4.0852
O 2.9719 -0.5306 0.4655
N 2.8097 1.7044 1.4780
F 2.0387 -0.4188 3.3516
F -0.0217 -1.0781 3.5381
H 1.6755 -2.9378 3.1648
S 2.0898 0.5780 0.5804
C -0.5233 2.4188 1.0048
C -0.2528 -0.6790 0.5443
O -1.2744 3.3818 -0.6979
H 0.5512 -2.8893 1.7912
N -1.4874 2.3417 0.1328
H -1.8550 1.1199 -3.2282

Structure: Cc1c(F)nsc1C#C[C@@](Sc1nnon1)(C(C)(F)F)S(N)(=O)=O

44
C15H21N5O3
H 1.9262 0.8898 -3.0300
N -1.7679 -2.2110 -0.2266
C -1.9250 -0.9182 -0.2783
H -2.0015 0.4970 3.4890
H 0.5312 1.6898 -1.5516
H 5.3391 -0.4402 -1.0223
N 3.5429 0.2555 -1.8360
C 2.9256 0.4810 -3.1387
N -2.5258 -1.7277 -2.2034
C 1.5733 0.1928 -0.4000
H -3.4404 2.7754 1.8936
H 3.5289 1.1926 -3.6999
H -3.7432 0.7953 3.4293
C 4.8764 -0.3043 -1.9952
C -4.1379 0.4327 0.7876
H 0.9408 0.7833 2.3713
H -0.4948 -2.7013 1.2535
H -4.9472 0.9185 1.3318
H 0.7847 2.1239 0.1277
C -0.3590 0.1087 1.1699
C 1.1427 -1.8659 0.7982
H -1.6882 2.5604 1.9502
O 0.3985 -2.6481 1.6300
C 2.3297 -2.3552 0.2794
H 2.6572 -3.3501 0.5510
C 2.7195 -0.4396 -0.9281
H 2.1444 2.1551 -1.0096
C 0.7824 -0.5505 0.4800
H -3.1018 -0.7890 2.9809
H 2.8573 -0.4502 -3.7152
C 1.2401 1.6222 -0.7242
H 5.4661 0.4015 -2.5781
H -4.1574 0.7945 -0.2393
H -2.5251 2.6075 0.3923
O -0.0015 0.8994 2.2187
C -2.9139 0.2842 2.9382
C -1.6499 0.0271 0.8018
H 4.8675 -1.2721 -2.5058
C -2.5949 2.2687 1.4265
C -2.8133 0.7542 1.4827
N -2.1523 -2.6619 -1.4658
H -4.3402 -0.6401 0.7821
O -2.3910 -0.5240 -1.4565
N 3.0977 -1.6618 -0.5611

Structure: Cc1c(N(C)C)ncc(O)c1/C(O)=C(\c1nnno1)C(C)(C)C

26
C8H10Cl2N2O3S
H -1.8260 0.4570 2.7631
N 0.5799 0.8194 -3.5186
C -1.0294 -1.9250 -0.3688
H -0.1605 1.4894 -3.3729
H -2.4703 -2.7954 1.5557
C 0.5551 -0.1933 -0.9605
H -0.3938 1.4497 2.6198
O 1.7742 1.9612 -1.7634
C 0.4461 0.3349 0.3415
C 1.3719 1.4204 0.8632
C -0.7522 0.4271 2.5761
H 0.9725 2.9679 -0.1792
C -0.4894 -0.1971 1.2320
C -1.2324 -1.3374 0.8851
C -0.1549 -1.3555 -1.2864
Cl -1.8942 -3.3675 -0.7488
H 1.5275 1.2462 1.9248
O 0.8380 2.7227 0.7416
Cl 0.0534 -2.1613 -2.7994
H 2.3437 1.3464 0.3820
S 1.5305 0.6257 -2.2134
H -0.2868 -0.1391 3.3873
H 0.2850 -0.0408 -3.9550
N -2.1652 -1.8578 1.7525
O 2.6001 -0.2322 -2.5860
H -2.0229 -1.6655 2.7274

Structure: Cc1c(N)c(Cl)c(Cl)c(S(N)(=O)=O)c1CO